Reaction enthalpies from bond strengths, computed (gas phase, 298.15 K, bond dissociation enthalpies in kJ/mol, machine-learned potential, ±2 kJ/mol):

CC(C)C1C2CC21 + ClCl (chlorine) → CC(C)Cl + ClC1C2CC12; broken C-C in CC(C)C1C2CC21 373.2, Cl-Cl in ClCl (chlorine) 242.0; formed C-Cl in CC(C)Cl 356.8, C-Cl in ClC1C2CC12 361.5; ΔH 615.2 - 718.3 = -103.1 kJ/mol